Calculated enthalpies of isomers (isolated molecules, 298.15 K)

**C9H10O (±0.2 kcal/mol)**

| isomer | relative enthalpy (kcal/mol) |
| --- | --- |
| C=C(C)/C=C\c1ccco1 | 6.5 |
| C=C(C)/C=C/c1ccco1 | 0.0 |

**C10H18NOP (±0.2 kcal/mol)**

| isomer | relative enthalpy (kcal/mol) |
| --- | --- |
| CC(=O)N[C@H]1CCC=C[C@H]1P(C)C | 0.0 |
| CC(=O)N[C@H]1CCC=C[C@@H]1P(C)C | 0.0 |

**C7H10N6O4 (±0.7 kcal/mol)**

| isomer | relative enthalpy (kcal/mol) |
| --- | --- |
| O=C(N[C@H](O)c1nnon1)N[C@H]1C[C@H]2N[C@H]2O1 | 100.4 |
| CN(COC(=O)c1ncn(C(N)=O)n1)C(N)=O | 0.0 |
| NN[C@]1([N+](=O)[O-])Cc2nnc(O)nc2CCO1 | 130.3 |
| C[C@H](CO)Oc1nnc(NCc2nnno2)o1 | 104.2 |